**Geometry and vibrations, computed (gas phase, Å, at the energy minimum)**

**CN(C)[C@@H]1C[C@H]1NC(=O)N[C@@H]1CCC[C@@H]2NCC[C@H](Br)[C@@H]21, C15H27BrN4O**

Harmonic vibrations (cm^-1): 12, 25, 36, 62, 68, 73, 104, 117, 123, 148, 184, 191, 209, 230, 234, 252, 277, 292, 309, 318, 356, 361, 383, 388, 418, 422, 443, 467, 483, 492, 497, 530, 563, 586, 628, 651, 734, 748, 776, 778, 791, 812, 849, 857, 877, 881, 911, 938, 950, 958, 977, 992, 1008, 1017, 1050, 1054, 1060, 1068, 1071, 1099, 1102, 1106, 1123, 1126, 1127, 1141, 1144, 1151, 1177, 1192, 1201, 1216, 1233, 1239, 1245, 1248, 1258, 1258, 1266, 1288, 1306, 1320, 1334, 1340, 1348, 1353, 1362, 1374, 1375, 1382, 1391, 1397, 1411, 1417, 1429, 1443, 1469, 1475, 1490, 1493, 1496, 1500, 1501, 1502, 1503, 1504, 1510, 1511, 1524, 1548, 1761, 2945, 2951, 2972, 3014, 3017, 3020, 3047, 3051, 3055, 3059, 3071, 3076, 3080, 3082, 3091, 3100, 3102, 3105, 3120, 3124, 3143, 3149, 3157, 3246, 3509, 3566, 3611
Zero-point energy: 266.3 kcal/mol
Entropy at 298.15 K (vibrations below 60 cm^-1 counted as 60): 634.3 J/(mol K)
Rotational constants (GHz): 0.533, 0.106, 0.098

48
CN(C)[C@@H]1C[C@H]1NC(=O)N[C@@H]1CCC[C@@H]2NCC[C@H](Br)[C@@H]21 C15H27BrN4O
C -3.268 -3.021 -2.458
N -4.220 -2.914 -1.362
C -4.839 -4.198 -1.085
C -3.580 -2.397 -0.194
C -4.431 -1.675 0.808
C -3.480 -0.912 -0.072
N -2.316 -0.367 0.551
C -1.184 -0.173 -0.211
O -1.077 -0.595 -1.347
N -0.196 0.545 0.435
C 1.152 0.526 -0.115
C 1.966 -0.644 0.441
C 3.408 -0.617 -0.049
C 4.070 0.718 0.272
C 3.302 1.855 -0.393
N 4.004 3.130 -0.237
C 3.782 3.766 1.056
C 2.307 3.987 1.358
C 1.536 2.678 1.313
Br 1.898 1.694 2.995
C 1.816 1.907 0.024
H -2.787 -2.059 -2.617
H -3.793 -3.324 -3.363
H -2.482 -3.762 -2.248
H -5.561 -4.091 -0.278
H -5.360 -4.549 -1.975
H -4.102 -4.962 -0.793
H -2.729 -2.955 0.200
H -4.174 -1.773 1.852
H -5.482 -1.585 0.582
H -3.908 -0.348 -0.890
H -2.469 0.281 1.306
H -0.233 0.504 1.443
H 1.023 0.348 -1.184
H 1.470 -1.565 0.128
H 1.952 -0.619 1.530
H 3.967 -1.437 0.401
H 3.429 -0.776 -1.132
H 5.094 0.746 -0.100
H 4.111 0.859 1.353
H 3.307 1.638 -1.466
H 3.702 3.764 -0.968
H 4.318 4.715 1.067
H 4.226 3.140 1.832
H 2.163 4.474 2.323
H 1.882 4.642 0.590
H 0.468 2.851 1.393
H 1.317 2.549 -0.716

**CC(=O)NC[C@@](N)(C#N)S(C)(=O)=O, C6H11N3O3S**

Harmonic vibrations (cm^-1): 57, 68, 91, 101, 126, 129, 157, 174, 221, 243, 260, 271, 306, 312, 340, 354, 406, 430, 467, 499, 523, 544, 563, 614, 638, 668, 785, 835, 921, 932, 984, 988, 1002, 1021, 1060, 1094, 1158, 1182, 1219, 1270, 1317, 1333, 1355, 1373, 1402, 1415, 1458, 1466, 1478, 1484, 1497, 1555, 1666, 1752, 2292, 3050, 3055, 3076, 3133, 3143, 3160, 3167, 3170, 3481, 3567, 3660
Zero-point energy: 116.5 kcal/mol
Entropy at 298.15 K (vibrations below 60 cm^-1 counted as 60): 499.9 J/(mol K)
Rotational constants (GHz): 1.125, 0.576, 0.511

24
CC(=O)NC[C@@](N)(C#N)S(C)(=O)=O C6H11N3O3S
C 1.661 -0.017 -2.824
C 0.427 0.201 -1.996
O -0.615 -0.398 -2.195
N 0.556 1.103 -0.980
C -0.489 1.302 -0.018
C -0.232 0.597 1.331
N 1.038 1.019 1.879
C -1.330 0.952 2.233
N -2.240 1.231 2.888
S -0.181 -1.250 1.230
C -1.689 -1.751 0.476
O 0.920 -1.554 0.360
O -0.154 -1.707 2.587
H 2.340 0.833 -2.800
H 2.175 -0.889 -2.422
H 1.368 -0.230 -3.847
H 1.428 1.584 -0.860
H -1.420 0.953 -0.458
H -0.585 2.362 0.214
H 1.132 0.692 2.833
H 1.779 0.578 1.342
H -2.516 -1.375 1.072
H -1.703 -1.393 -0.551
H -1.670 -2.839 0.507

**C#CCC[C@@](O)(OC)SC, C7H12O2S**

Harmonic vibrations (cm^-1): 41, 67, 98, 119, 152, 169, 184, 210, 244, 273, 334, 347, 375, 408, 434, 470, 538, 597, 645, 663, 698, 745, 829, 905, 934, 953, 981, 986, 1056, 1086, 1116, 1187, 1197, 1220, 1246, 1275, 1353, 1363, 1371, 1412, 1470, 1473, 1476, 1479, 1491, 1493, 1527, 2168, 3042, 3049, 3060, 3075, 3111, 3119, 3130, 3136, 3148, 3155, 3459, 3720
Zero-point energy: 113.0 kcal/mol
Entropy at 298.15 K (vibrations below 60 cm^-1 counted as 60): 456.2 J/(mol K)
Rotational constants (GHz): 1.947, 0.741, 0.695

22
C#CCC[C@@](O)(OC)SC C7H12O2S
C 0.292 -2.426 -2.744
C -0.146 -1.345 -2.434
C -0.678 -0.047 -2.018
C -1.199 -0.029 -0.575
C -0.133 -0.302 0.480
O 0.268 -1.639 0.517
O 0.924 0.567 0.197
C 2.087 0.392 0.995
S -0.812 -0.065 2.170
C -0.923 1.732 2.204
H 0.676 -3.372 -3.034
H 0.099 0.707 -2.130
H -1.496 0.221 -2.687
H -1.623 0.957 -0.388
H -1.989 -0.765 -0.440
H 0.352 -1.952 -0.394
H 2.527 -0.590 0.831
H 2.780 1.167 0.684
H 1.853 0.501 2.055
H 0.045 2.183 2.008
H -1.247 1.996 3.209
H -1.656 2.108 1.493

**O=C[C@@H]1C=C1S, C4H4OS**

Harmonic vibrations (cm^-1): 82, 151, 216, 293, 338, 427, 494, 576, 674, 884, 952, 1001, 1022, 1065, 1117, 1160, 1307, 1410, 1759, 1788, 2714, 2904, 3115, 3313
Zero-point energy: 41.1 kcal/mol
Entropy at 298.15 K (vibrations below 60 cm^-1 counted as 60): 340.9 J/(mol K)
Rotational constants (GHz): 6.995, 1.543, 1.328

10
O=C[C@@H]1C=C1S C4H4OS
O 0.433 -1.807 1.836
C 0.561 -1.178 0.813
C -0.524 -0.400 0.169
C -0.463 -0.180 -1.331
C -0.139 0.838 -0.603
S 0.298 2.487 -0.446
H 1.529 -1.143 0.273
H -1.478 -0.440 0.686
H -0.672 -0.632 -2.279
H 0.454 2.456 0.881

**CP(C)[C@@]12CCCSCC[C@@H]1[C@@H](CO)[C@@H]2/N=C(/S)[C@H]1CCNCN1, C17H32N3OPS2**

Harmonic vibrations (cm^-1): 27, 38, 52, 59, 67, 80, 98, 102, 116, 121, 141, 147, 165, 169, 181, 189, 202, 220, 222, 234, 248, 250, 257, 270, 278, 287, 296, 308, 322, 349, 361, 371, 389, 408, 432, 478, 486, 494, 510, 536, 584, 595, 623, 643, 652, 688, 706, 723, 731, 773, 812, 815, 821, 831, 845, 858, 865, 878, 885, 895, 898, 914, 927, 935, 939, 959, 963, 969, 987, 1003, 1017, 1036, 1044, 1059, 1078, 1081, 1105, 1111, 1133, 1140, 1144, 1151, 1163, 1176, 1179, 1185, 1186, 1201, 1221, 1235, 1236, 1252, 1266, 1272, 1290, 1299, 1308, 1309, 1322, 1323, 1327, 1332, 1350, 1359, 1366, 1377, 1378, 1382, 1394, 1401, 1404, 1410, 1436, 1447, 1465, 1465, 1468, 1473, 1475, 1480, 1483, 1485, 1492, 1493, 1495, 1505, 1506, 1511, 1522, 1675, 2716, 2936, 2962, 2998, 3010, 3023, 3026, 3029, 3034, 3036, 3047, 3050, 3051, 3056, 3060, 3064, 3070, 3072, 3089, 3094, 3097, 3107, 3108, 3113, 3118, 3124, 3125, 3130, 3133, 3491, 3500, 3856
Zero-point energy: 304.3 kcal/mol
Entropy at 298.15 K (vibrations below 60 cm^-1 counted as 60): 723.1 J/(mol K)
Rotational constants (GHz): 0.300, 0.126, 0.124

56
CP(C)[C@@]12CCCSCC[C@@H]1[C@@H](CO)[C@@H]2/N=C(/S)[C@H]1CCNCN1 C17H32N3OPS2
C -2.193 -1.294 -1.837
P -2.540 -0.370 -0.281
C -1.967 -1.642 0.918
C -1.135 0.849 -0.305
C -1.227 1.739 -1.555
C -2.610 2.246 -1.958
C -3.367 3.038 -0.908
S -2.634 4.613 -0.423
C -1.238 4.131 0.634
C -1.484 2.918 1.531
C -0.923 1.575 1.075
C 0.593 1.462 0.853
C 1.488 1.257 2.048
O 1.053 0.100 2.761
C 0.336 0.302 -0.129
N 1.181 0.324 -1.297
C 2.012 -0.590 -1.585
S 2.997 -0.214 -3.018
C 2.312 -1.907 -0.877
C 2.995 -1.679 0.471
C 3.218 -3.019 1.166
N 1.994 -3.810 1.262
C 1.395 -3.969 -0.039
N 1.089 -2.679 -0.668
H -2.762 -2.224 -1.824
H -2.506 -0.720 -2.707
H -1.133 -1.527 -1.930
H -1.823 -1.204 1.905
H -1.045 -2.133 0.604
H -2.759 -2.387 1.001
H -0.542 2.582 -1.459
H -0.831 1.159 -2.390
H -3.242 1.401 -2.244
H -2.492 2.866 -2.849
H -3.556 2.431 -0.024
H -4.343 3.328 -1.301
H -1.080 5.016 1.249
H -0.342 4.001 0.030
H -2.549 2.834 1.753
H -1.003 3.116 2.495
H -1.182 0.854 1.854
H 0.965 2.317 0.283
H 1.438 2.140 2.692
H 2.527 1.136 1.722
H 1.506 0.080 3.605
H 0.329 -0.652 0.390
H 3.666 -1.369 -3.085
H 3.017 -2.475 -1.505
H 2.356 -1.059 1.099
H 3.942 -1.156 0.315
H 3.947 -3.613 0.608
H 3.621 -2.871 2.167
H 1.335 -3.328 1.864
H 2.098 -4.556 -0.647
H 0.466 -4.529 0.050
H 0.634 -2.838 -1.560